# (KF)18 clusters by shape (machine-learned potential, ±1.7 kJ/mol), computed

shape                         neighbours per atom  length × width × height (Å)  energy above the lowest of the shapes tried (kJ/mol)
stack of 3 rings of 12 atoms  3.3                  9.7 × 9.6 × 5.1              294
hollow cage                   3.0                  10.8 × 7.2 × 6.9             319
block of 2 × 2 × 9 atoms      3.8                  20.2 × 2.7 × 2.7             145
block of 3 × 3 × 4 atoms      4.2                  7.9 × 5.3 × 5.3              0
stack of 6 rings of 6 atoms   3.7                  12.7 × 5.2 × 4.5             114
block of 2 × 3 × 6 atoms      4.0                  12.9 × 5.2 × 2.7             51

Lowest (Å):
K (0.14, 0.15, 0.19); F (0.08, 0.08, 2.65); K (0.05, 0.05, 5.27); F (0.16, 0.17, 7.71); F (0.07, 2.65, 0.11); K (-0.01, 2.65, 2.74); F (0.03, 2.65, 5.26); K (0.05, 2.65, 7.90); K (0.14, 5.14, 0.18); F (0.07, 5.21, 2.64); K (0.05, 5.25, 5.26); F (0.15, 5.14, 7.71); F (2.64, 0.07, 0.11); K (2.65, -0.01, 2.74); F (2.65, 0.03, 5.26); K (2.65, 0.06, 7.90); K (2.64, 2.64, 0.06); F (2.65, 2.64, 2.64); K (2.65, 2.65, 5.33); F (2.65, 2.66, 7.91); F (2.64, 5.21, 0.10); K (2.64, 5.29, 2.73); F (2.64, 5.26, 5.26); K (2.64, 5.25, 7.89); K (5.14, 0.15, 0.19); F (5.21, 0.08, 2.64); K (5.24, 0.06, 5.26); F (5.14, 0.17, 7.71); F (5.21, 2.65, 0.10); K (5.30, 2.65, 2.73); F (5.27, 2.66, 5.26); K (5.25, 2.66, 7.89); K (5.14, 5.14, 0.18); F (5.21, 5.21, 2.63); K (5.24, 5.25, 5.25); F (5.13, 5.15, 7.70)

* * *

# (LiI)10 clusters by shape (±0.017 eV)

| shape | neighbours per atom | length × width × height (Å) | energy above the lowest of the shapes tried (eV) |
| --- | --- | --- | --- |
| hollow cage | 3.0 | 8.2 × 7.7 × 5.3 | 0.14 |
| stack of 2 rings of 10 atoms | 3.0 | 8.4 × 8.2 × 3.5 | 0.67 |
| block of 2 × 2 × 5 atoms | 3.6 | 10.9 × 3.3 × 3.3 | 0.00 |

Lowest (Å):
Li (0.28, 0.29, 0.23); I (-0.28, -0.27, 2.80); Li (0.22, 0.23, 5.44); I (-0.28, -0.28, 8.08); Li (0.29, 0.28, 10.65); I (-0.18, 2.91, -0.01); Li (0.16, 2.56, 2.71); I (-0.28, 2.99, 5.45); Li (0.16, 2.55, 8.18); I (-0.18, 2.90, 10.90); I (2.90, -0.18, -0.01); Li (2.55, 0.17, 2.71); I (2.98, -0.26, 5.44); Li (2.55, 0.17, 8.18); I (2.90, -0.19, 10.89); Li (2.43, 2.44, 0.23); I (2.99, 3.00, 2.81); Li (2.48, 2.49, 5.44); I (2.99, 3.00, 8.08); Li (2.44, 2.43, 10.65)

* * *

# (MgS)15 clusters by shape (from a machine-learned potential, ±0.4 kcal/mol)

| shape | neighbours per atom | length × width × height (Å) | energy above the lowest of the shapes tried (kcal/mol) |
| --- | --- | --- | --- |
| stack of 3 rings of 10 atoms | 3.3 | 8.1 × 8.0 × 5.1 | 68.0 |
| block of 2 × 3 × 5 atoms | 3.9 | 10.0 × 5.3 × 2.9 | 3.0 |
| stack of 5 rings of 6 atoms | 3.6 | 9.9 × 5.3 × 4.6 | 0.0 |

Lowest (Å):
Mg (2.06, -0.02, 0.32); S (1.28, 2.18, 0.05); Mg (-1.02, 1.75, 0.30); S (-2.52, -0.03, 0.06); Mg (-1.01, -1.80, 0.32); S (1.29, -2.22, 0.08); S (2.65, -0.00, 2.63); Mg (1.16, 2.00, 2.55); S (-1.32, 2.28, 2.61); Mg (-2.31, -0.01, 2.56); S (-1.31, -2.30, 2.64); Mg (1.17, -2.01, 2.57); Mg (2.23, 0.01, 5.02); S (1.33, 2.31, 5.00); Mg (-1.11, 1.93, 5.00); S (-2.65, 0.00, 5.01); Mg (-1.10, -1.92, 5.03); S (1.34, -2.29, 5.03); S (2.65, 0.03, 7.41); Mg (1.16, 2.03, 7.46); S (-1.33, 2.31, 7.39); Mg (-2.32, 0.02, 7.47); S (-1.31, -2.27, 7.42); Mg (1.17, -1.98, 7.49); Mg (2.05, 0.04, 9.72); S (1.26, 2.24, 9.96); Mg (-1.03, 1.81, 9.71); S (-2.54, 0.03, 9.97); Mg (-1.02, -1.74, 9.73); S (1.27, -2.16, 9.99)

* * *

# TlCl clusters by size (errors not measured)

| units | neighbours per atom | mean bond (Å) | binding energy per unit, from single units (eV) |
| --- | --- | --- | --- |
| 2 | 2.0 | 2.75 | 0.54 |
| 3 | 2.7 | 2.87 | 0.68 |
| 4 | 3.0 | 2.89 | 0.87 |
| 6 | 2.3 | 2.91 | 0.91 |